Bond dissociation enthalpy by substituent (computed, isolated molecules, 298.15 K, machine-learned potential, ±0.6 kcal/mol)

substituent    molecule                     product                              bond dissociation enthalpy (kcal/mol)
acetamido      CC(=O)NC(CO)NC(=O)c1ccccc1   CC(=O)NC(CO)NC(=O)c1cc[c]cc1 + [H]   112.9
phenyl         O=C(NC(CO)c1ccccc1)c1ccccc1  O=C(NC(CO)c1ccccc1)c1cc[c]cc1 + [H]  112.9
dimethylamino  CN(C)C(CO)NC(=O)c1ccccc1     CN(C)C(CO)NC(=O)c1cc[c]cc1 + [H]     112.9
H              O=C(NCCO)c1ccccc1            O=C(NCCO)c1cc[c]cc1 + [H]            113.0
cyano          N#CC(CO)NC(=O)c1ccccc1       N#CC(CO)NC(=O)c1cc[c]cc1 + [H]       113.0